# Isomers (computed, isolated molecules, 298.15 K)

## C3H7FOSi (±0.3 kcal/mol)

isomer: ΔH relative to the lowest isomer listed (kcal/mol)
CC(=O)C[SiH2]F: 0.0
O=C(CF)C[SiH3]: 54.6
O=C[SiH2]CCF: 62.9

## C12H8F3NO (±0.7 kcal/mol)

Oc1cc(-c2ccc(C(F)(F)F)cc2)ccn1: 0.0
O=c1cc(-c2ccc(C(F)(F)F)cc2)cc[nH]1: 0.9
C#C[C@@H]1C(=O)N[C@H]1c1ccc(C(F)(F)F)cc1: 55.8

## C8H12O3S (±0.5 kcal/mol)

C=C(CO/C=C/C(=O)OC)SC: 0.0
C#CC[C@@H](C[S@](C)=O)OC(C)=O: 15.3

## C14H17N (±0.2 kcal/mol)

C=C[C@@H](N/C=C\C1CC1)c1ccccc1: 0.0
C=C[C@@H](N/C=C/C1CC1)c1ccccc1: 0.5

## C12H21N3O2S2 (±0.3 kcal/mol)

O=C(N[C@@H]1CNCSC1)N[C@@H]1C[C@H]2SCC[C@@H]2CO1: 0.0
O=C(N[C@@H]1CNCSC1)N[C@@H]1C[C@@H]2SCC[C@H]2CO1: 1.8
O=C(N[C@@H]1CNCSC1)N[C@@H]1C[C@@H]2SCC[C@@H]2CO1: 3.0
O=C(N[C@@H]1CNCSC1)N[C@H]1C[C@@H]2SCC[C@@H]2CO1: 4.4

## C7H9NO3 (±0.2 kcal/mol)

CC(=O)N/C=C/C=C/C(=O)O: 0.0
CC(=O)N/C=C/C=C\C(=O)O: 0.3
CC(=O)N/C=C\C=C\C(=O)O: 0.5
CC(=O)N/C=C\C=C/C(=O)O: 2.8

## C14H21N3O2S (±0.3 kcal/mol)

CC(=O)[C@@H]1C[C@]2(/C=N/O)CCCC[C@H](C#N)[C@@H]2S[C@H]1N: 0.0
CC(=O)[C@@H]1C[C@]2(/C=N/O)CCCC[C@H](C#N)[C@H]2S[C@@H]1N: 0.8
CC(=O)[C@@H]1C[C@@]2(/C=N/O)CCCC[C@H](C#N)[C@H]2S[C@@H]1N: 2.0
CC(=O)[C@@H]1C[C@@]2(/C=N\O)CCCC[C@H](C#N)[C@@H]2S[C@@H]1N: 3.7

## C8H13ClO2 (±0.2 kcal/mol)

CC(C)(C)[C@@H]1C[C@@H](Cl)OC1=O: 0.0
CC(C)(C)[C@@H]1C[C@H](Cl)OC1=O: 2.0